## Enthalpies of homolysis (calculated, isolated molecules, 298.15 K, ±0.02 eV)

### C=CC(CC#N)CCC(C)(C)C

bond: radicals formed; enthalpy of homolysis (eV)
- C-C: [CH2]C(C=C)CCC(C)(C)C + [C]#N; 5.283
- C-H: [CH]=CC(CC#N)CCC(C)(C)C + hydrogen atom, [H]; 4.824
- C-H: C=[C]C(CC#N)CCC(C)(C)C + hydrogen atom, [H]; 4.694
- C-H: [CH2]C(C)(C)CCC(C=C)CC#N + hydrogen atom, [H]; 4.423
- C-C: vinyl radical, [CH]=C + CC(C)(C)CC[CH]CC#N; 4.348
- C-H: C=CC([CH]CC(C)(C)C)CC#N + hydrogen atom, [H]; 4.280
- C-H: C=CC(CC#N)C[CH]C(C)(C)C + hydrogen atom, [H]; 4.269
- C-H: C=CC([CH]C#N)CCC(C)(C)C + hydrogen atom, [H]; 4.037
- C-C: [CH2]C(C=C)CC#N + [CH2]C(C)(C)C; 3.900
- C-C: C=CC(CC#N)CC[C](C)C + methyl radical, [CH3]; 3.739
- C-C: [CH2]CC(C=C)CC#N + tert-butyl radical, C[C](C)C; 3.731
- C-H: C=C[C](CC#N)CCC(C)(C)C + hydrogen atom, [H]; 3.661
- C-C: C=C[CH]CC#N + [CH2]CC(C)(C)C; 3.276
- C-C: C=C[CH]CCC(C)(C)C + [CH2]C#N; 2.990

### C=C(Cl)C=CCOC

- C-C: C=[C]Cl + [CH]=CCOC; 5.010
- C-H: [CH]=C(Cl)C=CCOC + hydrogen atom, [H]; 4.893
- C-H: C=C(Cl)C=[C]COC + hydrogen atom, [H]; 4.825
- C-H: C=C(Cl)[C]=CCOC + hydrogen atom, [H]; 4.582
- C-C: [CH]=CC(=C)Cl + [CH2]OC; 4.313
- C-H: [CH2]OCC=CC(=C)Cl + hydrogen atom, [H]; 4.190
- C-Cl: C=[C]C=CCOC + chlorine atom, [Cl]; 3.763
- C-O: C=C(Cl)C=CC[O] + methyl radical, [CH3]; 3.637
- C-H: C=C(Cl)C=C[CH]OC + hydrogen atom, [H]; 3.296
- C-O: [CH2]C=CC(=C)Cl + methoxy radical, C[O]; 2.868